# Conformers, computed (isolated molecules, atoms numbered as in the SMILES, hydrogens last, from a machine-learned potential, ±0.004 eV)

## CS[N@]1C[C@@H]1CO

{"conformer": "1", "shape": "C1-S2-N3-C4 -146°; C4-C5-C6-O7 -144°; C5-C6-O7-H16 67°", "delta_e_ev": 0.000}
{"conformer": "2", "shape": "C1-S2-N3-C4 -88°; C4-C5-C6-O7 -8°; C5-C6-O7-H16 -66°", "delta_e_ev": 0.074}
{"conformer": "3", "shape": "C1-S2-N3-C4 165°; C4-C5-C6-O7 -152°; C5-C6-O7-H16 -179°", "delta_e_ev": 0.080}
{"conformer": "4", "shape": "C1-S2-N3-C4 -134°; C4-C5-C6-O7 92°; C5-C6-O7-H16 -59°", "delta_e_ev": 0.123}

## CS[N@]1C[C@H]1N(C)C

{"conformer": "1", "shape": "C1-S2-N3-C4 167°; C4-C5-N6-C7 148°", "delta_e_ev": 0.000}
{"conformer": "2", "shape": "C1-S2-N3-C4 168°; C4-C5-N6-C7 -88°", "delta_e_ev": 0.009}
{"conformer": "3", "shape": "C1-S2-N3-C4 -147°; C4-C5-N6-C7 150°", "delta_e_ev": 0.028}
{"conformer": "4", "shape": "C1-S2-N3-C4 170°; C4-C5-N6-C7 30°", "delta_e_ev": 0.080}